## Calculated heats of reaction (gas phase, 298.15 K, ±0.7 kcal/mol)

reaction: reaction enthalpy (kcal/mol); ΔG (kcal/mol)
CC(C)c1ccn(CCO[Si](C)(C)C)c1 + ClCl = CC(CCl)c1ccn(CCO[Si](C)(C)C)c1 + Cl: -30.0; -29.1
BCC(=C)C + BrBr = BCC(C)(Br)CBr: -31.5; -19.4